Distorted molecules, computed forces (eV/Å, ±0.009) and positions (Å). Atoms in the order of the SMILES, hydrogens last

## C=C[C@H](Br)CCOC

Energy above the relaxed shape: 2.675 eV

C1: force (0.423, 0.573, 2.672); at (-0.049, 2.481, -0.613)
C2: force (0.031, -0.077, -2.228); at (-0.192, 1.436, -1.373)
C3: force (0.314, -1.977, 0.145); at (0.762, 0.357, -1.316)
Br4: force (0.033, 0.104, -0.400); at (1.752, 0.195, -2.993)
C5: force (3.257, 1.072, 0.474); at (0.040, -1.031, -1.082)
C6: force (-0.577, 3.196, -2.781); at (-0.489, -1.075, 0.352)
O7: force (0.836, -0.275, 0.882); at (0.536, -0.879, 1.230)
C8: force (-6.748, 4.989, -4.227); at (0.089, -1.005, 2.529)
H9: force (0.517, -0.834, -0.914); at (0.520, 2.651, 0.317)
H10: force (-2.050, 2.321, -0.555); at (-0.785, 3.177, -0.637)
H11: force (0.401, -0.191, 0.923); at (-0.903, 1.467, -2.232)
H12: force (-0.488, -0.514, 0.081); at (1.568, 0.608, -0.616)
H13: force (-2.582, 0.995, -0.522); at (0.966, -1.786, -1.119)
H14: force (0.840, -0.836, 0.453); at (-0.788, -1.039, -1.829)
H15: force (0.866, -0.577, 0.385); at (-1.322, -0.308, 0.429)
H16: force (-1.589, -3.348, 1.131); at (-0.906, -1.992, 0.345)
H17: force (5.623, 1.288, 4.775); at (0.738, -0.934, 3.208)
H18: force (3.020, -1.770, -0.373); at (-0.907, -0.131, 2.732)
H19: force (-2.127, -4.139, 0.078); at (-0.469, -1.789, 2.771)

## COC(=O)CC(OC)OC

Energy above the relaxed shape: 1.071 eV

C1: force (-1.359, -0.688, -0.720); at (-1.776, 2.809, -1.170)
O2: force (2.210, -1.854, 1.045); at (-0.636, 2.046, -0.938)
C3: force (-3.183, 3.474, -1.441); at (-0.406, 1.582, 0.375)
O4: force (1.211, -1.049, -0.067); at (-1.219, 1.928, 1.214)
C5: force (0.786, -1.928, 0.126); at (0.825, 0.826, 0.523)
C6: force (-2.390, 0.753, 0.233); at (0.647, -0.542, -0.232)
O7: force (2.154, 2.166, 3.210); at (1.741, -1.261, 0.001)
C8: force (-1.974, -2.623, -4.591); at (1.910, -2.408, -0.620)
O9: force (1.352, 0.960, -0.586); at (-0.600, -1.250, 0.076)
C10: force (3.103, -1.017, -1.412); at (-0.772, -1.485, 1.465)
H11: force (-0.040, -0.169, 0.720); at (-1.760, 3.066, -2.247)
H12: force (-0.024, 1.039, 0.554); at (-1.766, 3.678, -0.569)
H13: force (0.558, 0.313, -0.264); at (-2.698, 2.241, -0.918)
H14: force (-0.689, -0.062, 0.102); at (1.727, 1.309, 0.106)
H15: force (0.035, 0.023, -0.462); at (0.979, 0.644, 1.597)
H16: force (-0.069, 0.218, -0.826); at (0.517, -0.355, -1.278)
H17: force (1.617, -0.016, 0.821); at (2.789, -2.946, -0.445)
H18: force (0.212, -0.081, 1.164); at (1.851, -2.270, -1.761)
H19: force (-0.415, -0.345, 0.257); at (1.101, -3.097, -0.429)
H20: force (-0.931, 2.266, 1.587); at (-0.969, -0.591, 1.913)
H21: force (-0.905, -0.151, 0.056); at (0.204, -1.858, 1.862)
H22: force (-1.259, -1.227, 0.495); at (-1.545, -2.173, 1.526)

## O=C(O)[C@H](NOC(F)(F)F)c1ccc(F)cc1

Energy above the relaxed shape: 0.460 eV

O1: force (1.195, 0.683, -2.661); at (-1.757, 0.578, 2.170)
C2: force (-1.951, -1.559, 3.872); at (-1.316, 1.132, 1.137)
O3: force (1.141, 0.486, -2.657); at (-1.296, 2.434, 1.055)
C4: force (1.108, 0.652, -0.822); at (-0.767, 0.423, -0.047)
N5: force (-1.203, -0.591, 0.207); at (-1.315, -0.878, -0.268)
O6: force (0.475, 0.140, 0.058); at (-2.766, -0.658, -0.429)
C7: force (-0.257, -0.340, -1.669); at (-3.115, -1.121, -1.629)
F8: force (-0.404, -0.891, 1.207); at (-2.454, -0.501, -2.666)
F9: force (0.108, 0.057, 0.195); at (-4.402, -0.865, -1.804)
F10: force (0.269, 1.005, -0.065); at (-2.955, -2.456, -1.752)
C11: force (1.359, -0.219, -0.803); at (0.727, 0.242, 0.125)
C12: force (-1.918, 0.515, 0.722); at (1.594, 0.354, -1.017)
C13: force (0.015, -0.406, -0.886); at (2.953, 0.171, -0.905)
C14: force (0.025, 0.170, 2.058); at (3.459, -0.244, 0.296)
F15: force (0.056, -0.110, -0.278); at (4.780, -0.425, 0.435)
C16: force (-1.178, 0.287, -1.040); at (2.681, -0.382, 1.450)
C17: force (2.023, -0.115, -1.404); at (1.281, -0.140, 1.347)
H18: force (-0.800, 0.610, 1.893); at (-1.644, 2.813, 1.827)
H19: force (-0.113, -0.225, 0.320); at (-0.924, 1.033, -0.948)
H20: force (0.366, -0.004, 0.031); at (-1.354, -1.374, 0.621)
H21: force (0.507, -0.184, 0.369); at (1.110, 0.643, -1.961)
H22: force (-0.084, 0.152, 0.010); at (3.618, 0.232, -1.756)
H23: force (0.216, -0.075, 0.088); at (3.109, -0.673, 2.390)
H24: force (-0.956, -0.038, 1.256); at (0.688, -0.307, 2.187)

## O[C@H](/C=C\CF)c1cccs1

Energy above the relaxed shape: 0.183 eV

O1: force (0.134, -0.393, -0.474); at (0.878, 1.271, -1.246)
C2: force (0.610, -0.099, 0.629); at (0.950, -0.083, -0.837)
C3: force (0.260, 0.367, 0.481); at (-0.116, -1.010, -1.334)
C4: force (-1.961, 1.400, -0.796); at (-1.291, -0.707, -1.835)
C5: force (0.139, -0.550, 0.013); at (-1.834, 0.722, -2.043)
F6: force (-0.011, -0.289, -0.041); at (-1.846, 1.454, -0.836)
C7: force (0.008, -0.508, 0.040); at (1.056, -0.147, 0.678)
C8: force (-0.455, 0.391, -1.089); at (0.035, -0.296, 1.590)
C9: force (2.014, -0.126, 1.212); at (0.447, -0.198, 2.917)
C10: force (-1.279, -0.111, -1.214); at (1.835, -0.057, 3.034)
S11: force (-0.464, 0.133, 0.191); at (2.577, -0.006, 1.480)
H12: force (-0.253, 0.156, 0.172); at (0.157, 1.672, -0.763)
H13: force (0.065, 0.246, -0.005); at (1.882, -0.477, -1.252)
H14: force (0.557, -0.671, 0.157); at (0.050, -2.051, -1.195)
H15: force (0.364, 0.348, 0.127); at (-1.982, -1.511, -2.117)
H16: force (-0.090, -0.252, -0.011); at (-1.217, 1.312, -2.722)
H17: force (0.321, -0.063, 0.082); at (-2.873, 0.701, -2.392)
H18: force (0.112, -0.057, 0.097); at (-0.995, -0.390, 1.265)
H19: force (-0.307, 0.065, -0.158); at (-0.149, -0.295, 3.811)
H20: force (0.233, 0.015, 0.587); at (2.443, 0.018, 3.899)

## C[C@H]1N[C@@H]1Oc1ccccc1

Energy above the relaxed shape: 1.799 eV

C1: force (-4.967, 4.437, 4.803); at (-2.803, -2.344, -1.491)
C2: force (3.073, -0.133, -1.337); at (-1.623, -1.564, -1.395)
N3: force (-0.341, -0.208, 0.063); at (-1.562, -0.081, -1.446)
C4: force (-0.232, -0.135, 0.081); at (-1.018, -0.802, -0.301)
O5: force (-0.022, -0.038, -0.011); at (0.361, -0.913, -0.167)
C6: force (-0.009, -0.001, 0.028); at (0.993, 0.162, 0.407)
C7: force (-0.026, -0.027, -0.019); at (2.329, -0.030, 0.752)
C8: force (0.039, -0.010, 0.003); at (3.043, 1.008, 1.329)
C9: force (0.000, 0.018, -0.004); at (2.434, 2.237, 1.569)
C10: force (0.002, 0.027, 0.019); at (1.104, 2.417, 1.218)
C11: force (-0.007, 0.000, -0.018); at (0.371, 1.385, 0.634)
H12: force (1.717, -1.910, -2.019); at (-3.616, -1.570, -0.631)
H13: force (0.431, -2.205, 0.522); at (-2.939, -3.184, -0.907)
H14: force (-0.531, -0.282, -2.074); at (-3.469, -2.194, -2.271)
H15: force (0.973, 0.528, -0.001); at (-0.907, -2.088, -2.017)
H16: force (-0.041, -0.063, -0.029); at (-0.789, 0.204, -2.039)
H17: force (-0.032, 0.007, -0.009); at (-1.539, -0.641, 0.636)
H18: force (0.001, 0.010, 0.003); at (2.782, -0.993, 0.563)
H19: force (-0.018, 0.002, -0.003); at (4.079, 0.855, 1.597)
H20: force (-0.009, -0.006, -0.002); at (2.993, 3.044, 2.020)
H21: force (0.003, -0.010, -0.002); at (0.621, 3.369, 1.393)
H22: force (-0.005, 0.001, 0.005); at (-0.658, 1.543, 0.346)

## C=CC[C@H](Cl)CC

Energy above the relaxed shape: 2.697 eV

C1: force (0.657, 3.444, 0.354); at (2.821, -0.119, -1.508)
C2: force (1.066, -2.982, -1.028); at (1.563, -0.470, -1.600)
C3: force (-0.615, 5.799, -1.602); at (0.476, 0.344, -1.107)
C4: force (-2.745, -2.671, 4.099); at (-0.148, -0.183, 0.030)
Cl5: force (-2.267, -3.885, -1.015); at (-0.987, -1.526, -0.590)
C6: force (-0.682, -1.881, -1.570); at (-1.297, 0.583, 0.770)
C7: force (-2.104, -0.723, -0.456); at (-1.994, -0.072, 1.965)
H8: force (1.017, -1.579, -0.459); at (3.657, -0.553, -1.947)
H9: force (-0.334, -0.645, 0.103); at (3.074, 0.915, -1.191)
H10: force (-0.781, 1.923, 0.425); at (1.462, -1.559, -1.961)
H11: force (1.152, -0.377, -2.080); at (0.742, 1.298, -0.506)
H12: force (1.543, -1.069, 2.040); at (-0.285, 0.718, -1.966)
H13: force (-0.120, 1.311, -0.021); at (0.563, -0.727, 0.695)
H14: force (1.563, 2.954, 1.251); at (-1.038, 1.518, 1.054)
H15: force (-0.208, -0.553, 0.353); at (-1.986, 0.837, -0.056)
H16: force (0.080, 1.301, -1.184); at (-2.523, -1.070, 1.929)
H17: force (3.270, -0.624, 1.962); at (-1.409, -0.332, 2.751)
H18: force (-0.488, 0.257, -1.172); at (-2.607, 0.600, 2.587)